Computed deprotonation enthalpies (gas phase, 298.15 K, machine-learned potential, ±0.6 kcal/mol)

O=C(O)CCc1cccc(F)c1

ion formed: atom; deprotonation enthalpy (kcal/mol)
O=C([O-])CCc1cccc(F)c1: O; 339.8
O=C(O)[CH-]Cc1cccc(F)c1: C; 361.0

O=C(O)c1cccc(CCBr)c1

O=C([O-])c1cccc(CCBr)c1: O; 336.3

O=C(O)c1cccc(CCC2CC2)c1

O=C([O-])c1cccc(CCC2CC2)c1: O; 340.1

O=C(O)c1cccc(CCCc2ccccc2)c1

O=C([O-])c1cccc(CCCc2ccccc2)c1: O; 338.0